# Calculated geometry and vibrations (gas phase, Å, at the energy minimum)

## CC(=O)[C@@H]1[C@H](C)Nc2c(c(P(C)C)cc3nncnc23)[C@H]1C(=O)O, C16H19N4O3P

Harmonic vibrations (cm^-1): 30, 38, 48, 52, 64, 73, 92, 111, 129, 137, 144, 156, 172, 187, 201, 204, 227, 235, 246, 256, 294, 296, 306, 336, 353, 358, 362, 418, 458, 468, 498, 521, 544, 548, 574, 584, 614, 643, 646, 652, 658, 685, 693, 715, 730, 757, 786, 812, 830, 832, 852, 877, 892, 909, 923, 932, 945, 959, 972, 986, 1000, 1026, 1043, 1049, 1077, 1087, 1131, 1148, 1165, 1192, 1195, 1220, 1236, 1273, 1280, 1289, 1312, 1318, 1332, 1334, 1350, 1366, 1385, 1391, 1402, 1409, 1418, 1428, 1454, 1465, 1466, 1469, 1478, 1481, 1484, 1485, 1496, 1506, 1532, 1545, 1614, 1643, 1757, 1803, 2964, 3029, 3035, 3046, 3048, 3060, 3096, 3117, 3120, 3121, 3123, 3131, 3138, 3142, 3162, 3200, 3209, 3580, 3773
Zero-point energy: 889 kJ/mol
Entropy at 298.15 K (vibrations below 60 cm^-1 counted as 60): 669.4 J/(mol K)
Rotational constants (GHz): 0.264, 0.225, 0.151

43
CC(=O)[C@@H]1[C@H](C)Nc2c(c(P(C)C)cc3nncnc23)[C@H]1C(=O)O
H -0.6786 -2.7708 0.6967
N -2.6037 3.0515 2.8628
H -0.4343 0.4860 -2.6925
H -4.2907 1.8799 3.0271
C -3.3008 1.9148 2.5954
H -2.0125 0.2453 -1.9607
C 0.9596 1.2389 0.3895
H -1.8925 -4.3037 -0.8179
H 3.2057 2.1532 2.0381
N -2.8966 0.8873 1.8843
H 3.4355 0.3962 1.8907
H 4.6402 1.5034 1.2134
H 2.1799 3.2896 -1.5400
C 0.4308 2.2603 1.1402
C -1.3434 -0.1124 -2.7433
O 2.5101 -2.6082 -0.8426
H 3.1798 -3.0501 -0.3056
C -1.0580 -1.5734 -2.5178
H -2.7283 -1.1919 0.9009
H 0.1734 -2.9596 -1.5531
C -1.6507 1.0039 1.3807
C 0.7477 -1.0357 -0.7605
H -1.8107 0.0063 -3.7158
N -1.3965 3.1679 2.3892
C -0.3181 -2.0325 -1.2615
C 2.8352 3.0872 -0.6943
H 1.2557 -0.6071 -1.6269
O -1.4250 -2.4139 -3.3111
H -2.9906 -3.0072 -1.2881
H -2.9753 -3.5933 0.3825
C -0.8850 2.1532 1.6414
C -1.1077 -0.0506 0.5883
P 2.7026 1.3200 -0.2192
H 0.9883 3.1531 1.3855
C -2.3541 -3.3757 -0.4866
H 3.8619 3.2719 -1.0102
C 0.1799 0.0736 0.0950
C -1.2911 -2.3606 -0.1186
C 1.8316 -1.7922 -0.0149
O 2.0727 -1.7077 1.1612
H 2.5936 3.7723 0.1175
N -1.9157 -1.1238 0.3066
C 3.5757 1.3548 1.3944

## CC(=O)[C@H]1[C@H](C(=O)O)c2c(P(C)C)cc3nncnc3c2N[C@@H]1C, C16H19N4O3P

Harmonic vibrations (cm^-1): 32, 44, 58, 62, 70, 81, 95, 119, 124, 140, 150, 162, 178, 186, 204, 220, 230, 244, 270, 274, 297, 301, 324, 337, 355, 361, 366, 441, 460, 467, 510, 520, 535, 560, 575, 588, 599, 623, 644, 652, 662, 692, 695, 718, 730, 760, 788, 829, 833, 835, 850, 882, 892, 903, 926, 938, 952, 957, 973, 981, 997, 1012, 1045, 1053, 1056, 1086, 1135, 1143, 1157, 1176, 1196, 1203, 1211, 1247, 1276, 1291, 1315, 1317, 1328, 1332, 1346, 1370, 1386, 1389, 1395, 1403, 1417, 1420, 1459, 1466, 1467, 1476, 1478, 1481, 1485, 1489, 1499, 1516, 1531, 1543, 1612, 1645, 1772, 1804, 3030, 3033, 3037, 3045, 3054, 3064, 3070, 3114, 3116, 3119, 3119, 3129, 3131, 3139, 3162, 3198, 3208, 3568, 3774
Zero-point energy: 890 kJ/mol
Entropy at 298.15 K (vibrations below 60 cm^-1 counted as 60): 662.4 J/(mol K)
Rotational constants (GHz): 0.266, 0.227, 0.160

43
CC(=O)[C@H]1[C@H](C(=O)O)c2c(P(C)C)cc3nncnc3c2N[C@@H]1C
H 0.0525 0.4106 -3.6208
H 3.0470 2.4463 -3.1852
C -1.9670 1.3810 1.6373
H 2.1830 0.8809 3.4899
N -0.8131 0.9711 -1.8417
H 2.3077 -0.4906 4.5934
H 2.3483 1.0755 -4.0908
H -1.2428 -1.7193 -1.8589
H -0.7067 -1.6979 4.0418
C -0.9352 -1.3065 -2.8186
H -4.4471 3.4195 -0.1745
H 1.6221 -3.8779 -1.0232
C -0.1239 -0.0268 -2.6377
H -0.4403 -2.9014 2.7594
C -1.8980 1.4749 0.2360
O -0.0122 -2.8435 0.1494
H -1.8351 -1.0940 -3.3947
C -3.6952 2.8142 0.3108
P 1.1792 -1.1225 2.5633
N -2.8016 2.2129 -0.4412
C -1.0322 0.5929 2.3429
C 0.0484 -2.2429 3.4750
O 1.7956 -2.9387 -1.1638
H -1.6611 1.3648 -2.2230
H -1.1195 0.5576 3.4197
H 0.6395 -2.8492 4.1615
C 1.2312 -0.2596 -1.9620
C 0.8528 -2.2743 -0.4637
C 2.0517 1.0316 -1.9511
H -0.3574 -2.0605 -3.3544
C -0.8806 0.7749 -0.4768
N -2.9325 2.0447 2.3266
C 1.0686 -0.7777 -0.5301
C 2.2057 1.7648 -3.2591
H 0.7844 0.4050 4.4743
C 0.0060 -0.0203 0.2276
C 1.6404 0.0358 3.9107
H 2.0273 -0.6189 -0.0296
C -0.0641 -0.0964 1.6560
H 1.7960 -0.9850 -2.5522
H 1.3002 2.3417 -3.4500
O 2.5717 1.4390 -0.9376
N -3.7938 2.7644 1.6651

## CC(=O)[C@@H]1[C@@H](C)S[C@@]1(NO)C(=O)Nc1nn[nH]n1, C8H12N6O3S

Harmonic vibrations (cm^-1): 26, 31, 36, 66, 80, 90, 121, 133, 152, 177, 188, 208, 231, 250, 274, 281, 286, 357, 369, 379, 386, 429, 439, 504, 546, 573, 580, 645, 670, 688, 723, 738, 768, 778, 820, 872, 895, 961, 972, 999, 1015, 1026, 1043, 1050, 1068, 1118, 1130, 1147, 1160, 1181, 1186, 1212, 1225, 1242, 1269, 1280, 1319, 1348, 1366, 1380, 1400, 1417, 1469, 1470, 1484, 1495, 1504, 1532, 1568, 1613, 1756, 1787, 3033, 3042, 3045, 3090, 3108, 3117, 3128, 3165, 3454, 3579, 3665, 3818
Zero-point energy: 593 kJ/mol
Entropy at 298.15 K (vibrations below 60 cm^-1 counted as 60): 573.4 J/(mol K)
Rotational constants (GHz): 0.780, 0.212, 0.204

30
CC(=O)[C@@H]1[C@@H](C)S[C@@]1(NO)C(=O)Nc1nn[nH]n1
C -0.2273 -0.7050 2.2534
H 2.8562 -1.9240 0.0136
S 1.8692 0.8711 -0.4303
C 0.5880 -0.6016 0.9874
N -2.1491 -0.3285 -3.7667
H 0.4854 -1.5583 0.4653
C 0.4731 -1.1434 3.5077
N -0.5652 1.6512 0.5413
H 1.1863 -0.3783 3.8146
H 3.0681 -1.9724 1.7726
C -2.0028 0.7855 -3.0663
C 0.1268 0.4898 0.0023
O 0.1324 2.0923 1.7112
H -3.2632 -0.4736 -5.4823
H -1.2336 1.8783 -1.5288
O -1.4184 -0.4718 2.2237
N -1.2639 0.9462 -1.9155
C -0.6510 -0.0485 -1.1989
N -3.2528 1.3920 -4.6702
C 2.0750 -0.2119 1.0478
H 4.0925 -0.9276 0.7903
H 1.0338 -2.0608 3.3257
H -1.4399 1.3095 0.9367
H -0.2560 -1.2999 4.2963
H 0.6257 2.8518 1.3894
O -0.6729 -1.2205 -1.4864
C 3.0836 -1.3248 0.8941
H 2.2962 0.4177 1.9076
N -2.6626 1.8444 -3.5935
N -2.9337 0.1211 -4.7418

## CC(=O)[C@@H]1[C@@H](C)S[C@]1(NO)C(=O)Nc1nn[nH]n1, C8H12N6O3S

Harmonic vibrations (cm^-1): 13, 25, 29, 34, 88, 97, 106, 130, 143, 165, 199, 208, 222, 247, 276, 327, 352, 359, 370, 393, 413, 431, 469, 510, 525, 578, 588, 612, 631, 689, 724, 764, 775, 800, 864, 881, 920, 929, 976, 992, 1003, 1029, 1032, 1057, 1067, 1088, 1114, 1144, 1158, 1166, 1188, 1192, 1206, 1231, 1271, 1285, 1328, 1349, 1381, 1391, 1405, 1416, 1469, 1472, 1481, 1495, 1502, 1530, 1570, 1611, 1750, 1761, 3033, 3049, 3072, 3102, 3113, 3124, 3126, 3164, 3514, 3560, 3664, 3750
Zero-point energy: 594 kJ/mol
Entropy at 298.15 K (vibrations below 60 cm^-1 counted as 60): 570.7 J/(mol K)
Rotational constants (GHz): 0.601, 0.267, 0.255

30
CC(=O)[C@@H]1[C@@H](C)S[C@]1(NO)C(=O)Nc1nn[nH]n1
N 0.7534 3.6057 -0.0686
N -1.8338 -0.7108 -1.7693
H -1.2843 -2.0258 0.3497
C -0.2936 -0.5757 1.5721
C -1.5561 -0.0133 2.1602
H -2.3598 -0.7467 2.1291
N 1.7100 4.5264 -0.0190
H -1.9327 -1.6944 -1.9940
H 0.7814 -3.8932 1.0707
N 2.7288 2.9068 -0.8570
O -2.9139 -0.4788 -0.8530
H 1.5461 5.4525 0.3362
H -2.9654 0.4854 -0.8669
H -0.0627 -4.0498 -0.4803
C -0.3477 0.9581 -0.8804
N 2.8825 4.1480 -0.4725
C 1.4348 2.6044 -0.6027
H 1.7027 -4.0872 -0.4210
O -1.2784 1.7181 -0.7014
H -1.3646 0.3145 3.1773
C 0.8488 -2.1289 -0.1344
O 0.7919 -0.4038 2.0836
C -0.4160 -1.3687 0.2773
H 1.7220 -1.7037 0.3550
H -1.8752 0.8378 1.5572
H 1.6464 0.6593 -1.1704
C -0.5847 -0.5462 -1.0516
C 0.8139 -3.6306 0.0121
N 0.9601 1.3377 -0.8719
S 0.7464 -1.4972 -1.8661

## CC(=O)[C@@H]1[C@H](C)S[C@@]1(NO)C(=O)Nc1nn[nH]n1, C8H12N6O3S

Harmonic vibrations (cm^-1): 21, 26, 39, 55, 74, 90, 134, 152, 155, 166, 170, 208, 221, 252, 267, 291, 308, 312, 358, 371, 385, 413, 463, 548, 571, 582, 636, 646, 657, 697, 713, 725, 770, 811, 843, 881, 906, 919, 965, 994, 1016, 1024, 1031, 1041, 1066, 1103, 1136, 1146, 1162, 1183, 1192, 1202, 1219, 1249, 1274, 1298, 1339, 1342, 1371, 1379, 1403, 1417, 1466, 1469, 1482, 1495, 1497, 1508, 1565, 1614, 1760, 1785, 3033, 3040, 3092, 3107, 3110, 3115, 3144, 3165, 3473, 3587, 3665, 3825
Zero-point energy: 594 kJ/mol
Entropy at 298.15 K (vibrations below 60 cm^-1 counted as 60): 573.4 J/(mol K)
Rotational constants (GHz): 0.864, 0.211, 0.199

30
CC(=O)[C@@H]1[C@H](C)S[C@@]1(NO)C(=O)Nc1nn[nH]n1
N -2.8492 -3.6916 0.9442
H 3.5919 1.2072 -0.8506
O -1.0454 0.0581 1.6691
H 3.3449 2.5029 0.3353
O 1.6384 1.1790 -2.4017
N -1.3503 -1.9115 0.5472
H -4.1537 -3.0773 3.6312
H 4.1874 1.0287 0.8045
C 0.5117 3.1540 -1.6948
N -3.6039 -3.0709 2.7897
C -2.2924 -2.5219 1.3414
H -1.8196 -0.7301 -2.2275
H -1.0677 -2.4119 -0.2820
N -2.7459 -2.0936 2.5097
H 0.0662 1.7008 0.3993
C 0.7679 1.1061 -0.1803
H 0.7989 3.5462 -2.6650
C -0.7765 -0.6844 0.7551
O -1.1093 -0.1049 -2.0630
H 0.8990 3.7910 -0.8982
H -0.5746 3.1438 -1.5982
H 0.7351 -0.7372 -2.1907
N -0.0400 -0.9325 -1.5612
C 0.3068 -0.3712 -0.2775
H 1.8784 0.9794 1.6773
N -3.6875 -4.0245 1.8924
C 1.0272 1.7550 -1.5246
S 1.9207 -1.0095 0.3046
C 2.0660 0.8003 0.6210
C 3.3756 1.4206 0.1932

## CC(=O)[C@@H]1[C@@H](/C=N/[C@H]2CCNC2)CCC[C@H]1C(=O)CNN, C15H26N4O2

Harmonic vibrations (cm^-1): 18, 27, 29, 45, 59, 74, 83, 98, 102, 113, 126, 134, 150, 173, 194, 206, 233, 259, 274, 291, 320, 334, 339, 364, 403, 407, 444, 472, 487, 499, 586, 594, 617, 659, 705, 720, 770, 795, 815, 839, 850, 858, 859, 899, 911, 916, 925, 947, 949, 956, 964, 972, 987, 996, 1004, 1009, 1036, 1060, 1070, 1089, 1096, 1100, 1117, 1128, 1131, 1149, 1171, 1178, 1185, 1200, 1221, 1226, 1236, 1237, 1260, 1271, 1276, 1315, 1317, 1322, 1322, 1326, 1332, 1347, 1353, 1363, 1370, 1374, 1379, 1385, 1392, 1402, 1411, 1415, 1474, 1479, 1480, 1483, 1489, 1490, 1493, 1496, 1504, 1519, 1520, 1685, 1725, 1755, 1766, 2913, 2990, 3000, 3013, 3023, 3024, 3027, 3032, 3039, 3048, 3049, 3053, 3068, 3072, 3076, 3079, 3087, 3103, 3116, 3123, 3129, 3160, 3426, 3519, 3550, 3565
Zero-point energy: 1083 kJ/mol
Entropy at 298.15 K (vibrations below 60 cm^-1 counted as 60): 652.3 J/(mol K)
Rotational constants (GHz): 0.533, 0.160, 0.139

47
CC(=O)[C@@H]1[C@@H](/C=N/[C@H]2CCNC2)CCC[C@H]1C(=O)CNN
H 2.1965 -3.1089 -0.9268
C -0.9869 1.8421 -0.5623
H -0.8561 2.8054 -1.0469
C 0.1555 1.7272 4.1830
H -1.4181 2.0099 2.9703
H 0.8340 -1.3127 -2.1695
N -2.5852 -1.8030 -4.2098
C 0.0098 -1.4674 -1.4650
C 1.7529 0.1776 1.5562
N -2.7211 -1.6096 -5.6111
H -0.6604 -0.5839 0.3855
C -1.2920 -1.2796 -2.2112
C 0.0567 -2.9166 -0.9603
H -0.7903 -3.0745 -0.2873
C 1.3612 -3.1925 -0.2261
C 1.5557 -2.2016 0.9125
N -0.9582 2.5381 3.7014
C 0.1738 0.9455 -0.8805
H 1.8556 3.9148 3.2144
C -1.2609 -1.5515 -3.6974
C -0.3233 3.7152 3.0885
C 0.1741 -0.4705 -0.3083
H -0.1570 0.7003 4.3624
H -3.2438 -1.1968 -3.7415
H 1.3648 -4.2132 0.1575
H 2.7476 0.1070 2.0165
H -0.0648 -3.6072 -1.7972
C 1.1190 3.3121 2.6846
H -0.5980 -2.3958 -3.9042
H -0.9160 4.0578 2.2430
H 2.3043 -0.6060 -0.3126
C 1.2443 1.8416 3.1106
H -1.9114 1.3680 -0.8924
H -0.2962 4.5225 3.8203
H 1.3026 3.4200 1.6172
O -2.3138 -0.9309 -1.6586
H -2.4367 -2.4636 -6.0704
O 1.0830 1.2944 -1.6073
H 0.5273 2.1480 5.1203
N 0.8821 0.9883 1.9905
H -0.7800 -0.6630 -4.1458
H -1.0450 1.9590 0.5186
H 2.2433 1.5996 3.4913
H 0.7709 -2.3446 1.6615
H 2.5104 -2.3773 1.4122
C 1.4948 -0.7546 0.4116
H -2.1049 -0.8690 -5.9376